Conformers (calculated, gas phase, atoms numbered as in the SMILES, hydrogens last, ±0.4 kJ/mol):

C(=N/Cc1cccs1)/C1CCC1:

| conformer | shape | relative energy (kJ/mol) |
| --- | --- | --- |
| 1 | C1-N2-C3-C4 67°; N2-C3-C4-C5 -136°; N2-C1-C9-C10 155° | 0.0 |
| 2 | C1-N2-C3-C4 101°; N2-C3-C4-C5 18°; N2-C1-C9-C10 -68° | 3.2 |
| 3 | C1-N2-C3-C4 -72°; N2-C3-C4-C5 127°; N2-C1-C9-C10 100° | 3.9 |

C(/Cc1ccccc1)=N/Cc1ccncc1:

| conformer | shape | relative energy (kJ/mol) |
| --- | --- | --- |
| 1 | N9-C1-C2-C3 119°; C1-C2-C3-C4 -99°; C1-N9-C10-C11 -77°; N9-C10-C11-C12 148° | 0.0 |
| 2 | N9-C1-C2-C3 124°; C1-C2-C3-C4 89°; C1-N9-C10-C11 -79°; N9-C10-C11-C12 140° | 0.3 |
| 3 | N9-C1-C2-C3 -64°; C1-C2-C3-C4 143°; C1-N9-C10-C11 108°; N9-C10-C11-C12 -138° | 0.4 |
| 4 | N9-C1-C2-C3 -124°; C1-C2-C3-C4 83°; C1-N9-C10-C11 79°; N9-C10-C11-C12 40° | 0.5 |
| 5 | N9-C1-C2-C3 -125°; C1-C2-C3-C4 -98°; C1-N9-C10-C11 80°; N9-C10-C11-C12 -137° | 0.6 |

C=C(C)/C=N/CC(=O)O:

| conformer | shape | relative energy (kJ/mol) |
| --- | --- | --- |
| 1 | C1-C2-C4-N5 -180°; C4-N5-C6-C7 142°; N5-C6-C7-O8 -167°; C6-C7-O9-H18 -3°; hydrogen bond O9-H···N5 1.95 Å | 0.0 |
| 2 | C1-C2-C4-N5 -179°; C4-N5-C6-C7 109°; N5-C6-C7-O8 -24°; C6-C7-O9-H18 177° | 6.4 |
| 3 | C1-C2-C4-N5 179°; C4-N5-C6-C7 -117°; N5-C6-C7-O8 -137°; C6-C7-O9-H18 179° | 7.9 |

C=C(C)/C=N\CC(=O)O:

| conformer | shape | relative energy (kJ/mol) |
| --- | --- | --- |
| 1 | C1-C2-C4-N5 -178°; C4-N5-C6-C7 179°; N5-C6-C7-O8 -180°; C6-C7-O9-H18 0°; hydrogen bond O9-H···N5 1.89 Å | 0.0 |
| 2 | C1-C2-C4-N5 -44°; C4-N5-C6-C7 -151°; N5-C6-C7-O8 171°; C6-C7-O9-H18 2°; hydrogen bond O9-H···N5 1.92 Å | 0.8 |
| 3 | C1-C2-C4-N5 -64°; C4-N5-C6-C7 142°; N5-C6-C7-O8 -166°; C6-C7-O9-H18 -3°; hydrogen bond O9-H···N5 1.95 Å | 7.7 |
| 4 | C1-C2-C4-N5 -57°; C4-N5-C6-C7 102°; N5-C6-C7-O8 -32°; C6-C7-O9-H18 177° | 7.8 |
| 5 | C1-C2-C4-N5 63°; C4-N5-C6-C7 72°; N5-C6-C7-O8 -15°; C6-C7-O9-H18 178° | 10.5 |

C=C(C)/C=N/CC(=O)OC:

| conformer | shape | relative energy (kJ/mol) |
| --- | --- | --- |
| 1 | C1-C2-C4-N5 179°; C4-N5-C6-C7 -104°; N5-C6-C7-O8 30°; C6-C7-O9-C10 -176° | 0.0 |
| 2 | C1-C2-C4-N5 180°; C4-N5-C6-C7 116°; N5-C6-C7-O8 134°; C6-C7-O9-C10 -180° | 1.2 |
| 3 | C1-C2-C4-N5 -180°; C4-N5-C6-C7 178°; N5-C6-C7-O8 1°; C6-C7-O9-C10 -180° | 9.8 |
| 4 | C1-C2-C4-N5 -9°; C4-N5-C6-C7 92°; N5-C6-C7-O8 -37°; C6-C7-O9-C10 176° | 16.3 |
| 5 | C1-C2-C4-N5 3°; C4-N5-C6-C7 117°; N5-C6-C7-O8 135°; C6-C7-O9-C10 -179° | 17.0 |

C=C(C)/C=N/CC(C)=O:

| conformer | shape | relative energy (kJ/mol) |
| --- | --- | --- |
| 1 | C1-C2-C4-N5 -179°; C4-N5-C6-C7 128°; N5-C6-C7-C8 30° | 0.0 |
| 2 | C1-C2-C4-N5 180°; C4-N5-C6-C7 -85°; N5-C6-C7-C8 -155° | 5.6 |